Molecules relaxed and distorted: computed positions (pm); atoms in the order of the SMILES, hydrogens last

O=C(O)C/C=C(/c1ccccc1)C1CC1:

1117 zJ higher:
atom x y z
O1 360.5 -101.8 63.0
C2 303.1 -206.7 57.2
O3 346.8 -316.6 110.1
C4 164.6 -230.1 9.0
C5 103.5 -84.1 -41.3
C6 -13.9 -44.6 -10.6
C7 -55.3 82.7 -74.3
C8 -181.4 110.9 -107.3
C9 -235.1 228.3 -180.2
C10 -154.2 321.7 -218.4
C11 -29.5 297.4 -186.6
C12 25.0 190.4 -129.0
C13 -102.1 -100.9 72.5
C14 -160.1 -6.7 204.4
C15 -51.1 -111.2 231.4
H16 431.5 -297.6 140.8
H17 163.2 -294.0 -54.7
H18 103.8 -255.7 75.7
H19 155.2 -45.3 -115.1
H20 -262.4 38.7 -75.0
H21 -325.4 221.6 -182.2
H22 -182.8 411.0 -259.7
H23 73.4 381.7 -223.2
H24 128.6 176.3 -100.1
H25 -164.8 -183.6 48.7
H26 -132.5 88.1 184.4
H27 -257.1 -28.3 238.0
H28 -92.2 -199.3 291.6
H29 56.5 -75.6 251.3

Relaxed:
atom x y z
O1 360.3 -95.5 61.1
C2 298.4 -198.5 61.0
O3 347.7 -313.0 112.8
C4 160.1 -219.0 4.8
C5 103.3 -93.5 -52.5
C6 -13.0 -37.3 -16.3
C7 -59.0 87.1 -82.6
C8 -195.1 107.9 -107.3
C9 -238.7 222.7 -172.3
C10 -147.4 319.7 -212.1
C11 -12.0 301.1 -186.1
C12 31.7 186.0 -121.8
C13 -101.8 -97.6 87.9
C14 -158.8 -10.2 196.0
C15 -52.3 -110.4 229.8
H16 435.8 -291.8 146.0
H17 168.4 -296.7 -71.6
H18 97.5 -260.4 83.7
H19 161.9 -46.5 -130.5
H20 -266.9 33.5 -75.9
H21 -344.2 236.6 -191.6
H22 -181.4 409.4 -262.1
H23 59.6 376.8 -214.8
H24 136.8 173.4 -99.5
H25 -166.3 -177.6 53.6
H26 -130.6 94.0 194.2
H27 -259.6 -29.7 229.2
H28 -80.6 -198.1 286.0
H29 46.6 -72.3 250.5

CP(C)C(=N)Cc1ccncc1:

1023 zJ higher:
atom x y z
C1 -130.2 -307.5 34.5
P2 -12.2 -171.8 65.2
C3 -32.5 -147.8 236.7
C4 -117.3 -22.6 9.3
N5 -210.7 -12.6 -38.3
C6 -60.6 109.0 50.8
C7 55.3 145.5 -42.3
C8 180.0 159.3 -1.0
C9 286.3 194.7 -100.4
N10 242.6 220.9 -237.1
C11 118.0 225.6 -266.2
C12 25.6 176.5 -182.2
H13 -146.5 -318.4 -76.7
H14 -90.3 -386.3 80.6
H15 -228.8 -293.9 76.8
H16 17.7 -242.0 284.9
H17 14.7 -68.9 291.3
H18 -144.6 -148.1 266.5
H19 -242.5 -117.5 -81.3
H20 -20.1 113.1 149.6
H21 -129.7 188.0 44.1
H22 212.3 143.0 84.6
H23 376.3 188.5 -71.7
H24 103.2 236.3 -368.4
H25 -89.6 170.0 -220.5

Relaxed:
atom x y z
C1 -127.7 -304.5 28.7
P2 -11.7 -167.3 64.6
C3 -32.4 -157.2 247.4
C4 -115.5 -22.4 16.6
N5 -223.9 -24.7 -50.9
C6 -57.4 113.1 51.3
C7 51.1 151.2 -46.3
C8 184.9 157.0 -9.0
C9 280.4 191.3 -104.1
N10 251.7 219.6 -231.2
C11 122.7 213.5 -266.3
C12 20.2 180.1 -178.9
H13 -138.8 -317.2 -78.9
H14 -84.5 -396.3 68.2
H15 -225.8 -289.3 74.1
H16 11.1 -246.9 291.5
H17 22.0 -71.7 286.9
H18 -137.1 -150.3 276.8
H19 -252.4 -120.1 -72.2
H20 -16.7 113.0 152.4
H21 -138.9 185.3 46.7
H22 215.1 135.0 92.5
H23 385.0 196.3 -76.7
H24 100.7 236.7 -369.7
H25 -82.2 175.8 -213.5